## Enthalpies of homolysis, calculated (gas phase, 298.15 K, from a machine-learned potential, ±0.019 eV)

### CCC=CCS

bond	radicals formed	enthalpy of homolysis (eV)
C-C	[CH3] + [CH2]C=CCS	3.243
C-C	[CH2]C + [CH]=CCS	4.372
C-C	[CH]=CCC + [CH2]S	4.147
C-S	[CH2]C=CCC + [SH]	2.628
C-H	[CH2]CC=CCS + [H]	4.423
C-H	C[CH]C=CCS + [H]	3.668
C-H	CC[C]=CCS + [H]	4.707
C-H	CCC=[C]CS + [H]	4.700
C-H	CCC=C[CH]S + [H]	3.575
S-H	CCC=CC[S] + [H]	3.799

### COCC=CCS

bond	radicals formed	enthalpy of homolysis (eV)
C-O	[CH3] + [O]CC=CCS	3.640
C-O	C[O] + [CH2]C=CCS	3.037
C-C	[CH2]OC + [CH]=CCS	4.231
C-C	[CH]=CCOC + [CH2]S	4.136
C-S	[CH2]C=CCOC + [SH]	2.627
C-H	[CH2]OCC=CCS + [H]	4.167
C-H	CO[CH]C=CCS + [H]	3.483
C-H	COC[C]=CCS + [H]	4.761
C-H	COCC=[C]CS + [H]	4.772
C-H	COCC=C[CH]S + [H]	3.602
S-H	COCC=CC[S] + [H]	3.798

### CS(=O)C=CCS

bond	radicals formed	enthalpy of homolysis (eV)
C-S	[CH3] + O=[S]C=CCS	2.209
C-S	C[S]=O + [CH]=CCS	2.805
C-C	[CH]=CS(C)=O + [CH2]S	4.094
C-S	[CH2]C=CS(C)=O + [SH]	2.584
C-H	[CH2]S(=O)C=CCS + [H]	4.432
C-H	CS(=O)[C]=CCS + [H]	4.686
C-H	CS(=O)C=[C]CS + [H]	4.622
C-H	CS(=O)C=C[CH]S + [H]	3.506
S-H	CS(=O)C=CC[S] + [H]	3.802

### C[Si](C)(C)C=CCS

bond	radicals formed	enthalpy of homolysis (eV)
C-Si	[CH3] + C[Si](C)C=CCS	4.013
C-Si	C[Si](C)C + [CH]=CCS	4.413
C-C	[CH]=C[Si](C)(C)C + [CH2]S	3.954
C-S	[CH2]C=C[Si](C)(C)C + [SH]	2.576
C-H	[CH2][Si](C)(C)C=CCS + [H]	4.407
C-H	C[Si](C)(C)[C]=CCS + [H]	4.438
C-H	C[Si](C)(C)C=[C]CS + [H]	4.529
C-H	C[Si](C)(C)C=C[CH]S + [H]	3.498
S-H	C[Si](C)(C)C=CC[S] + [H]	3.758

### Cc1ccc(C=CCS)cc1

bond	radicals formed	enthalpy of homolysis (eV)
C-C	[CH3] + SCC=Cc1cc[c]cc1	4.492
C-C	Cc1cc[c]cc1 + [CH]=CCS	5.091
C-C	[CH]=Cc1ccc(C)cc1 + [CH2]S	4.135
C-S	[CH2]C=Cc1ccc(C)cc1 + [SH]	2.433
C-H	[CH2]c1ccc(C=CCS)cc1 + [H]	3.864
C-H	Cc1[c]cc(C=CCS)cc1 + [H]	4.873
C-H	Cc1c[c]c(C=CCS)cc1 + [H]	4.888
C-H	Cc1ccc([C]=CCS)cc1 + [H]	4.522
C-H	Cc1ccc(C=[C]CS)cc1 + [H]	4.683
C-H	Cc1ccc(C=C[CH]S)cc1 + [H]	3.406
S-H	Cc1ccc(C=CC[S])cc1 + [H]	3.815

### FC(F)(F)C=CCS

bond	radicals formed	enthalpy of homolysis (eV)
C-F	[F] + F[C](F)C=CCS	5.029
C-C	F[C](F)F + [CH]=CCS	4.756
C-C	[CH]=CC(F)(F)F + [CH2]S	4.197
C-S	[CH2]C=CC(F)(F)F + [SH]	2.622
C-H	FC(F)(F)[C]=CCS + [H]	4.945
C-H	FC(F)(F)C=[C]CS + [H]	4.733
C-H	FC(F)(F)C=C[CH]S + [H]	3.552
S-H	FC(F)(F)C=CC[S] + [H]	3.812

### NC(=O)C=CCS

bond	radicals formed	enthalpy of homolysis (eV)
C-N	[NH2] + O=[C]C=CCS	4.243
C-C	N[C]=O + [CH]=CCS	4.318
C-C	[CH]=CC(N)=O + [CH2]S	4.126
C-S	[CH2]C=CC(N)=O + [SH]	2.524
N-H	[NH]C(=O)C=CCS + [H]	4.823
C-H	NC(=O)[C]=CCS + [H]	4.756
C-H	NC(=O)C=[C]CS + [H]	4.679
C-H	NC(=O)C=C[CH]S + [H]	3.454
S-H	NC(=O)C=CC[S] + [H]	3.794

### O=C(O)C=CCS

bond	radicals formed	enthalpy of homolysis (eV)
C-O	O=[C]C=CCS + [OH]	4.713
C-C	O=[C]O + [CH]=CCS	4.561
C-C	[CH]=CC(=O)O + [CH2]S	4.188
C-S	[CH2]C=CC(=O)O + [SH]	2.515
O-H	[O]C(=O)C=CCS + [H]	4.762
C-H	O=C(O)[C]=CCS + [H]	4.883
C-H	O=C(O)C=[C]CS + [H]	4.725
C-H	O=C(O)C=C[CH]S + [H]	3.447
S-H	O=C(O)C=CC[S] + [H]	3.809